Bonds broken and formed (computed, isolated molecules, 298.15 K, bond dissociation enthalpies in kJ/mol, ±2 kJ/mol)

COc1cccnn1 + hydrogen sulfide (S) -> Sc1cccnn1 + methanol (CO); broken C-O in COc1cccnn1 440.5, S-H in hydrogen sulfide (S) 380.5; formed C-S in Sc1cccnn1 359.7, O-H in methanol (CO) 438.1; ΔH 821.0 - 797.8 = 23.2 kJ/mol